**Computed bond lengths and angles (isolated molecules, atoms numbered as in the SMILES, hydrogens last)**

**CO[C@H]1C[C@H](NC(=O)N[C@]23CCOC[C@H]2C3)CNC[C@H]1C**

bond: length (Å)
C1-O2: 1.410
O2-C3: 1.419
C3-C4: 1.530
C4-C5: 1.531
C5-N6: 1.457
N6-C7: 1.371
C7=O8: 1.220
C7-N9: 1.382
N9-C10: 1.433
C10-C11: 1.526
C11-C12: 1.520
C12-O13: 1.418
O13-C14: 1.414
C14-C15: 1.508
C15-C16: 1.499
C5-C17: 1.527
C17-N18: 1.462
N18-C19: 1.462
C19-C20: 1.524
C20-C21: 1.524
C20-C3: 1.529
C15-C10: 1.516
C16-C10: 1.502

angle: value (degrees)
C1-O2-C3: 112.9
O2-C3-C4: 113.0
O2-C3-C20: 108.5
C4-C3-C20: 113.6
C3-C4-C5: 117.1
C4-C5-N6: 106.4
C4-C5-C17: 114.8
N6-C5-C17: 111.3
C5-N6-C7: 119.4
N6-C7-O8: 123.5
N6-C7-N9: 114.7
O8-C7-N9: 121.8
C7-N9-C10: 123.1
N9-C10-C11: 117.4

**CO[C@H]1C[C@H](NC(=O)N[C@]23CCOC[C@H]2C3)CNC[C@@H]1C**

bond: length (Å)
C1-O2: 1.415
O2-C3: 1.418
C3-C4: 1.537
C4-C5: 1.532
C5-N6: 1.458
N6-C7: 1.372
C7=O8: 1.220
C7-N9: 1.382
N9-C10: 1.436
C10-C11: 1.523
C11-C12: 1.520
C12-O13: 1.419
O13-C14: 1.414
C14-C15: 1.506
C15-C16: 1.502
C5-C17: 1.533
C17-N18: 1.451
N18-C19: 1.461
C19-C20: 1.528
C20-C21: 1.523
C20-C3: 1.526
C15-C10: 1.503
C16-C10: 1.505

angle: value (degrees)
C1-O2-C3: 113.8
O2-C3-C4: 111.7
O2-C3-C20: 106.2
C4-C3-C20: 115.6
C3-C4-C5: 113.9
C4-C5-N6: 112.4
C4-C5-C17: 114.6
N6-C5-C17: 106.3
C5-N6-C7: 120.5
N6-C7-O8: 123.5
N6-C7-N9: 114.2
O8-C7-N9: 122.3
C7-N9-C10: 117.9
N9-C10-C11: 117.2

**C1CO[C@H]2COCN[C@H]2C1**

bond: length (Å)
C1-C2: 1.517
C2-O3: 1.421
O3-C4: 1.420
C4-C5: 1.527
C5-O6: 1.420
O6-C7: 1.419
C7-N8: 1.444
N8-C9: 1.473
C9-C10: 1.525
C10-C1: 1.523
C9-C4: 1.527

angle: value (degrees)
C2-C1-C10: 109.7
C1-C2-O3: 111.4
C2-O3-C4: 111.6
O3-C4-C5: 108.3
O3-C4-C9: 111.5
C5-C4-C9: 111.2
C4-C5-O6: 113.0
C5-O6-C7: 109.9
O6-C7-N8: 112.5
C7-N8-C9: 112.9
N8-C9-C10: 110.2
N8-C9-C4: 110.3
C10-C9-C4: 110.0
C9-C10-C1: 109.8

**COCCSC(=O)CCC(=O)O**

bond: length (Å)
C1-O2: 1.409
O2-C3: 1.408
C3-C4: 1.510
C4-S5: 1.804
S5-C6: 1.766
C6=O7: 1.209
C6-C8: 1.515
C8-C9: 1.515
C9-C10: 1.503
C10=O11: 1.203
C10-O12: 1.347

angle: value (degrees)
C1-O2-C3: 111.5
O2-C3-C4: 108.3
C3-C4-S5: 112.3
C4-S5-C6: 98.8
S5-C6-O7: 123.7
S5-C6-C8: 113.3
O7-C6-C8: 123.0
C6-C8-C9: 111.4
C8-C9-C10: 111.5
C9-C10-O11: 125.5
C9-C10-O12: 111.6
O11-C10-O12: 122.8

**O=C(OCO)c1cccc(Cc2ccccc2)c1**

bond: length (Å)
O1=C2: 1.212
C2-O3: 1.341
O3-C4: 1.439
C4-O5: 1.379
C2-C6: 1.483
C6:C7: 1.392
C7:C8: 1.391
C8:C9: 1.388
C9:C10: 1.398
C10-C11: 1.511
C11-C12: 1.509
C12:C13: 1.396
C13:C14: 1.388
C14:C15: 1.393
C15:C16: 1.388
C16:C17: 1.393
C10:C18: 1.389
C18:C6: 1.396
C17:C12: 1.392

angle: value (degrees)
O1-C2-O3: 122.7
O1-C2-C6: 124.1
O3-C2-C6: 113.2
C2-O3-C4: 113.6
O3-C4-O5: 112.4
C2-C6-C7: 121.9
C2-C6-C18: 117.8
C7-C6-C18: 120.3
C6-C7-C8: 119.2
C7-C8-C9: 120.3
C8-C9-C10: 120.9
C9-C10-C11: 120.4
C9-C10-C18: 118.6
C11-C10-C18: 121.0